**Enthalpies of homolysis, computed (isolated molecules, 298.15 K, machine-learned potential, ±2 kJ/mol)**

**CC(C)c1ccc(F)s1**

{"bond": "C-C", "radicals_formed": "methyl radical, [CH3] + C[CH]c1ccc(F)s1", "enthalpy_of_homolysis_kj_per_mol": 308}
{"bond": "C-C", "radicals_formed": "isopropyl radical, C[CH]C + Fc1cc[c]s1", "enthalpy_of_homolysis_kj_per_mol": 446}
{"bond": "C-F", "radicals_formed": "CC(C)c1cc[c]s1 + fluorine atom, [F]", "enthalpy_of_homolysis_kj_per_mol": 519}
{"bond": "C-H", "radicals_formed": "[CH2]C(C)c1ccc(F)s1 + hydrogen atom, [H]", "enthalpy_of_homolysis_kj_per_mol": 426}
{"bond": "C-H", "radicals_formed": "C[C](C)c1ccc(F)s1 + hydrogen atom, [H]", "enthalpy_of_homolysis_kj_per_mol": 346}
{"bond": "C-H", "radicals_formed": "CC(C)c1[c]cc(F)s1 + hydrogen atom, [H]", "enthalpy_of_homolysis_kj_per_mol": 482}
{"bond": "C-H", "radicals_formed": "CC(C)c1c[c]c(F)s1 + hydrogen atom, [H]", "enthalpy_of_homolysis_kj_per_mol": 492}

**CCCC=NCC(=O)O**

{"bond": "C-C", "radicals_formed": "methyl radical, [CH3] + [CH2]CC=NCC(=O)O", "enthalpy_of_homolysis_kj_per_mol": 376}
{"bond": "C-C", "radicals_formed": "ethyl radical, [CH2]C + [CH2]C=NCC(=O)O", "enthalpy_of_homolysis_kj_per_mol": 326}
{"bond": "C-C", "radicals_formed": "[CH2]CC + [CH]=NCC(=O)O", "enthalpy_of_homolysis_kj_per_mol": 386}
{"bond": "C-N", "radicals_formed": "CCCC=[N] + [CH2]C(=O)O", "enthalpy_of_homolysis_kj_per_mol": 293}
{"bond": "C-C", "radicals_formed": "[CH2]N=CCCC + O=[C]O", "enthalpy_of_homolysis_kj_per_mol": 336}
{"bond": "C-O", "radicals_formed": "CCCC=NC[C]=O + hydroxyl radical, [OH]", "enthalpy_of_homolysis_kj_per_mol": 459}
{"bond": "C-H", "radicals_formed": "[CH2]CCC=NCC(=O)O + hydrogen atom, [H]", "enthalpy_of_homolysis_kj_per_mol": 425}
{"bond": "C-H", "radicals_formed": "C[CH]CC=NCC(=O)O + hydrogen atom, [H]", "enthalpy_of_homolysis_kj_per_mol": 414}
{"bond": "C-H", "radicals_formed": "CC[CH]C=NCC(=O)O + hydrogen atom, [H]", "enthalpy_of_homolysis_kj_per_mol": 365}
{"bond": "C-H", "radicals_formed": "CCC[C]=NCC(=O)O + hydrogen atom, [H]", "enthalpy_of_homolysis_kj_per_mol": 410}
{"bond": "C-H", "radicals_formed": "CCCC=N[CH]C(=O)O + hydrogen atom, [H]", "enthalpy_of_homolysis_kj_per_mol": 351}
{"bond": "O-H", "radicals_formed": "CCCC=NCC([O])=O + hydrogen atom, [H]", "enthalpy_of_homolysis_kj_per_mol": 463}

**COC(=N)CCCO**

{"bond": "C-O", "radicals_formed": "methyl radical, [CH3] + N=C([O])CCCO", "enthalpy_of_homolysis_kj_per_mol": 325}
{"bond": "C-O", "radicals_formed": "methoxy radical, C[O] + N=[C]CCCO", "enthalpy_of_homolysis_kj_per_mol": 410}
{"bond": "C-C", "radicals_formed": "CO[C]=N + [CH2]CCO", "enthalpy_of_homolysis_kj_per_mol": 399}
{"bond": "C-C", "radicals_formed": "[CH2]C(=N)OC + [CH2]CO", "enthalpy_of_homolysis_kj_per_mol": 353}
{"bond": "C-C", "radicals_formed": "[CH2]CC(=N)OC + [CH2]O", "enthalpy_of_homolysis_kj_per_mol": 364}
{"bond": "C-O", "radicals_formed": "[CH2]CCC(=N)OC + hydroxyl radical, [OH]", "enthalpy_of_homolysis_kj_per_mol": 397}
{"bond": "C-H", "radicals_formed": "[CH2]OC(=N)CCCO + hydrogen atom, [H]", "enthalpy_of_homolysis_kj_per_mol": 414}
{"bond": "N-H", "radicals_formed": "COC(=[N])CCCO + hydrogen atom, [H]", "enthalpy_of_homolysis_kj_per_mol": 411}
{"bond": "C-H", "radicals_formed": "COC(=N)[CH]CCO + hydrogen atom, [H]", "enthalpy_of_homolysis_kj_per_mol": 388}
{"bond": "C-H", "radicals_formed": "COC(=N)C[CH]CO + hydrogen atom, [H]", "enthalpy_of_homolysis_kj_per_mol": 421}
{"bond": "C-H", "radicals_formed": "COC(=N)CC[CH]O + hydrogen atom, [H]", "enthalpy_of_homolysis_kj_per_mol": 396}
{"bond": "O-H", "radicals_formed": "COC(=N)CCC[O] + hydrogen atom, [H]", "enthalpy_of_homolysis_kj_per_mol": 440}

**C1CC2CCC2N1**

{"bond": "C-H", "radicals_formed": "[CH]1CC2CCC2N1 + hydrogen atom, [H]", "enthalpy_of_homolysis_kj_per_mol": 382}
{"bond": "C-H", "radicals_formed": "[CH]1CNC2CCC12 + hydrogen atom, [H]", "enthalpy_of_homolysis_kj_per_mol": 413}
{"bond": "C-H", "radicals_formed": "C1C[C]2CCC2N1 + hydrogen atom, [H]", "enthalpy_of_homolysis_kj_per_mol": 427}
{"bond": "C-H", "radicals_formed": "[CH]1CC2NCCC12 + hydrogen atom, [H]", "enthalpy_of_homolysis_kj_per_mol": 414}
{"bond": "C-H", "radicals_formed": "[CH]1CC2CCNC12 + hydrogen atom, [H]", "enthalpy_of_homolysis_kj_per_mol": 415}
{"bond": "C-H", "radicals_formed": "C1CC2CC[C]2N1 + hydrogen atom, [H]", "enthalpy_of_homolysis_kj_per_mol": 408}
{"bond": "N-H", "radicals_formed": "C1CC2CCC2[N]1 + hydrogen atom, [H]", "enthalpy_of_homolysis_kj_per_mol": 390}

**O=Cc1ncn[nH]1**

{"bond": "C-C", "radicals_formed": "formyl radical, [CH]=O + [c]1ncn[nH]1", "enthalpy_of_homolysis_kj_per_mol": 435}
{"bond": "C-H", "radicals_formed": "O=[C]c1ncn[nH]1 + hydrogen atom, [H]", "enthalpy_of_homolysis_kj_per_mol": 395}
{"bond": "C-H", "radicals_formed": "O=Cc1n[c]n[nH]1 + hydrogen atom, [H]", "enthalpy_of_homolysis_kj_per_mol": 500}
{"bond": "N-H", "radicals_formed": "O=CC1=NC=N[N]1 + hydrogen atom, [H]", "enthalpy_of_homolysis_kj_per_mol": 474}

**CN1CCC(C2CC2)C1**

{"bond": "C-N", "radicals_formed": "methyl radical, [CH3] + C1CC(C2CC2)C[N]1", "enthalpy_of_homolysis_kj_per_mol": 323}
{"bond": "C-C", "radicals_formed": "CN1C[CH]CC1 + [CH]1CC1", "enthalpy_of_homolysis_kj_per_mol": 403}
{"bond": "C-H", "radicals_formed": "[CH2]N1CCC(C2CC2)C1 + hydrogen atom, [H]", "enthalpy_of_homolysis_kj_per_mol": 389}
{"bond": "C-H", "radicals_formed": "CN1[CH]CC(C2CC2)C1 + hydrogen atom, [H]", "enthalpy_of_homolysis_kj_per_mol": 380}
{"bond": "C-H", "radicals_formed": "CN1C[CH]C(C2CC2)C1 + hydrogen atom, [H]", "enthalpy_of_homolysis_kj_per_mol": 409}
{"bond": "C-H", "radicals_formed": "CN1CC[C](C2CC2)C1 + hydrogen atom, [H]", "enthalpy_of_homolysis_kj_per_mol": 395}
{"bond": "C-H", "radicals_formed": "CN1CCC([C]2CC2)C1 + hydrogen atom, [H]", "enthalpy_of_homolysis_kj_per_mol": 444}
{"bond": "C-H", "radicals_formed": "CN1CCC(C2[CH]C2)C1 + hydrogen atom, [H]", "enthalpy_of_homolysis_kj_per_mol": 455}
{"bond": "C-H", "radicals_formed": "CN1[CH]C(C2CC2)CC1 + hydrogen atom, [H]", "enthalpy_of_homolysis_kj_per_mol": 381}

**NS(=O)(=O)c1nnns1**

{"bond": "N-S", "radicals_formed": "amino radical, [NH2] + O=[S](=O)c1nnns1", "enthalpy_of_homolysis_kj_per_mol": 343}
{"bond": "C-S", "radicals_formed": "N[S](=O)=O + [c]1nnns1", "enthalpy_of_homolysis_kj_per_mol": 338}
{"bond": "N-H", "radicals_formed": "[NH]S(=O)(=O)c1nnns1 + hydrogen atom, [H]", "enthalpy_of_homolysis_kj_per_mol": 460}